Bond lengths and angles, calculated (gas phase, atoms numbered as in the SMILES, hydrogens last)

**O=C(CCc1ccccc1)SCc1cccs1**

bond     length (Å)
O1=C2    1.209
C2-C3    1.511
C3-C4    1.537
C4-C5    1.505
C5:C6    1.395
C6:C7    1.390
C7:C8    1.391
C8:C9    1.390
C9:C10   1.391
C2-S11   1.767
S11-C12  1.817
C12-C13  1.490
C13:C14  1.369
C14:C15  1.422
C15:C16  1.366
C16:S17  1.711
C10:C5   1.394
S17:C13  1.720

angle       value (degrees)
O1-C2-C3    122.9
O1-C2-S11   123.4
C3-C2-S11   113.6
C2-C3-C4    110.0
C3-C4-C5    111.5
C4-C5-C6    120.4
C4-C5-C10   120.7
C6-C5-C10   118.8
C5-C6-C7    120.7
C6-C7-C8    120.0
C7-C8-C9    119.7
C8-C9-C10   120.1
C9-C10-C5   120.7
C2-S11-C12  99.1

**O=C(CCc1ccccc1)SCc1ccncc1**

bond     length (Å)
O1=C2    1.205
C2-C3    1.509
C3-C4    1.538
C4-C5    1.505
C5:C6    1.396
C6:C7    1.389
C7:C8    1.392
C8:C9    1.389
C9:C10   1.392
C2-S11   1.785
S11-C12  1.813
C12-C13  1.500
C13:C14  1.390
C14:C15  1.391
C15:N16  1.334
N16:C17  1.337
C17:C18  1.387
C10:C5   1.394
C18:C13  1.393

angle       value (degrees)
O1-C2-C3    124.2
O1-C2-S11   122.4
C3-C2-S11   113.4
C2-C3-C4    112.1
C3-C4-C5    112.5
C4-C5-C6    120.3
C4-C5-C10   120.9
C6-C5-C10   118.8
C5-C6-C7    120.7
C6-C7-C8    120.1
C7-C8-C9    119.7
C8-C9-C10   120.0
C9-C10-C5   120.7
C2-S11-C12  98.8